Vibrations of N[C@H](C[SiH3])c1ccco1, C6H11NOSi, calculated (gas phase, harmonic)

Frequencies (harmonic, cm-1): 55, 76, 112, 164, 192, 222, 296, 314, 416, 461, 550, 609, 610, 665, 727, 750, 792, 822, 851, 879, 898, 915, 946, 953, 963, 976, 981, 1030, 1084, 1105, 1149, 1172, 1208, 1228, 1258, 1288, 1362, 1405, 1423, 1460, 1548, 1632, 1663, 2231, 2255, 2269, 3024, 3038, 3089, 3259, 3270, 3292, 3484, 3576
Zero-point energy: 100.1 kcal/mol
Entropy at 298.15 K (vibrations below 60 cm^-1 counted as 60): 408.2 J/(mol K)
Rotational constants (GHz): 4.017, 0.678, 0.608